Enthalpies of isomers of C13H14N2O2, computed (gas phase, 298.15 K, ±3 kJ/mol)

isomer,ΔH relative to the lowest isomer listed (kJ/mol)
CN(/C=C/c1ccc(C#N)cc1)CCC(=O)O,0
CN(/C=C/CC(=O)O)Cc1ccc(C#N)cc1,18